Computed bond dissociation enthalpy by substituent (gas phase, 298.15 K, from a machine-learned potential, ±2 kJ/mol)

substituent: molecule | product | bond dissociation enthalpy (kJ/mol)
- H: CNC(=O)OCC(N)=O | [CH2]NC(=O)OCC(N)=O + [H] | 395
- ethyl: CCCNC(=O)OCC(N)=O | CC[CH]NC(=O)OCC(N)=O + [H] | 395
- methylthio: CSCNC(=O)OCC(N)=O | CS[CH]NC(=O)OCC(N)=O + [H] | 392
- tert-butyl: CC(C)(C)CNC(=O)OCC(N)=O | CC(C)(C)[CH]NC(=O)OCC(N)=O + [H] | 404
- chloro: NC(=O)COC(=O)NCCl | NC(=O)COC(=O)N[CH]Cl + [H] | 402
- formyl: NC(=O)COC(=O)NCC=O | NC(=O)COC(=O)N[CH]C=O + [H] | 339
- methoxycarbonyl: COC(=O)CNC(=O)OCC(N)=O | COC(=O)[CH]NC(=O)OCC(N)=O + [H] | 362
- hydroxy: NC(=O)COC(=O)NCO | NC(=O)COC(=O)N[CH]O + [H] | 408
- methyl: CCNC(=O)OCC(N)=O | C[CH]NC(=O)OCC(N)=O + [H] | 392
- nitro: NC(=O)COC(=O)NC[N+](=O)[O-] | NC(=O)COC(=O)N[CH][N+](=O)[O-] + [H] | 380
- dimethylamino: CN(C)CNC(=O)OCC(N)=O | CN(C)[CH]NC(=O)OCC(N)=O + [H] | 395
- amino: NCNC(=O)OCC(N)=O | N[CH]NC(=O)OCC(N)=O + [H] | 392
- carboxy: NC(=O)COC(=O)NCC(=O)O | NC(=O)COC(=O)N[CH]C(=O)O + [H] | 360
- isopropyl: CC(C)CNC(=O)OCC(N)=O | CC(C)[CH]NC(=O)OCC(N)=O + [H] | 396
- cyclopropyl: NC(=O)COC(=O)NCC1CC1 | NC(=O)COC(=O)N[CH]C1CC1 + [H] | 390
- methylsulfonyl: CS(=O)(=O)CNC(=O)OCC(N)=O | CS(=O)(=O)[CH]NC(=O)OCC(N)=O + [H] | 396
- phenyl: NC(=O)COC(=O)NCc1ccccc1 | NC(=O)COC(=O)N[CH]c1ccccc1 + [H] | 348
- acetamido: CC(=O)NCNC(=O)OCC(N)=O | CC(=O)N[CH]NC(=O)OCC(N)=O + [H] | 417
- acetoxy: CC(=O)OCNC(=O)OCC(N)=O | CC(=O)O[CH]NC(=O)OCC(N)=O + [H] | 419
- trifluoromethyl: NC(=O)COC(=O)NCC(F)(F)F | NC(=O)COC(=O)N[CH]C(F)(F)F + [H] | 401
- bromo: NC(=O)COC(=O)NCBr | NC(=O)COC(=O)N[CH]Br + [H] | 407
- methoxy: COCNC(=O)OCC(N)=O | CO[CH]NC(=O)OCC(N)=O + [H] | 399
- vinyl: C=CCNC(=O)OCC(N)=O | C=C[CH]NC(=O)OCC(N)=O + [H] | 338
- ethynyl: C#CCNC(=O)OCC(N)=O | C#C[CH]NC(=O)OCC(N)=O + [H] | 346
- cyano: N#CCNC(=O)OCC(N)=O | N#C[CH]NC(=O)OCC(N)=O + [H] | 360
- aminomethyl: NCCNC(=O)OCC(N)=O | NC[CH]NC(=O)OCC(N)=O + [H] | 389
- benzyl: NC(=O)COC(=O)NCCc1ccccc1 | NC(=O)COC(=O)N[CH]Cc1ccccc1 + [H] | 401
- acetyl: CC(=O)CNC(=O)OCC(N)=O | CC(=O)[CH]NC(=O)OCC(N)=O + [H] | 348
- mercapto: NC(=O)COC(=O)NCS | NC(=O)COC(=O)N[CH]S + [H] | 389
- fluoro: NC(=O)COC(=O)NCF | NC(=O)COC(=O)N[CH]F + [H] | 419
- carbamoyl: NC(=O)CNC(=O)OCC(N)=O | NC(=O)[CH]NC(=O)OCC(N)=O + [H] | 363
- hydroxymethyl: NC(=O)COC(=O)NCCO | NC(=O)COC(=O)N[CH]CO + [H] | 391